Bonds broken and formed, computed (isolated molecules, 298.15 K, bond dissociation enthalpies in kcal/mol, ±0.5 kcal/mol)

CC(C)COC(=O)CCN + chlorine (ClCl) → hydrogen chloride (Cl) + CC(C)COC(=O)CC(N)Cl: ΔH -34.1 kcal/mol
  broken: H-C in CC(C)COC(=O)CCN 92.4, Cl-Cl in chlorine (ClCl) 57.8
  formed: H-Cl in hydrogen chloride (Cl) 103.0, C-Cl in CC(C)COC(=O)CC(N)Cl 81.3

CC(C)COC(=O)CCc1ccccc1 + bromine (BrBr) → BrCc1ccccc1 + CC(C)COC(=O)CBr: ΔH -0.2 kcal/mol
  broken: C-C in CC(C)COC(=O)CCc1ccccc1 75.9, Br-Br in bromine (BrBr) 46.0
  formed: C-Br in BrCc1ccccc1 58.5, C-Br in CC(C)COC(=O)CBr 63.6

CC(C)COC(=O)CCl + bromine (BrBr) → CC(C)Br + O=C(CCl)OCBr: ΔH -3.8 kcal/mol
  broken: C-C in CC(C)COC(=O)CCl 89.0, Br-Br in bromine (BrBr) 46.0
  formed: C-Br in CC(C)Br 71.2, C-Br in O=C(CCl)OCBr 67.6

CC(C)COC(=O)CN + methane (C) → ethane (CC) + CCCOC(=O)CN: ΔH 4.4 kcal/mol
  broken: C-C in CC(C)COC(=O)CN 89.2, C-H in methane (C) 104.7
  formed: C-C in ethane (CC) 90.0, C-H in CCCOC(=O)CN 99.5